Bond strengths, computed (gas phase, 298.15 K, ±2 kJ/mol)

CC(C)(C)C1NC1CN

bond: radicals formed, bond dissociation enthalpy (kJ/mol)
C-C: [CH3] (methyl radical) + C[C](C)C1NC1CN, 362
C-C: C[C](C)C (tert-butyl radical) + NCC1[CH]N1, 390
C-C: CC(C)(C)C1[CH]N1 + [CH2]N, 372
C-N: [CH2]C1NC1C(C)(C)C + [NH2] (amino radical), 346
C-H: [CH2]C(C)(C)C1NC1CN + [H] (hydrogen atom), 431
C-H: CC(C)(C)[C]1NC1CN + [H] (hydrogen atom), 432
N-H: CC(C)(C)C1[N]C1CN + [H] (hydrogen atom), 397
C-H: CC(C)(C)C1N[C]1CN + [H] (hydrogen atom), 431
C-H: CC(C)(C)C1NC1[CH]N + [H] (hydrogen atom), 377
N-H: CC(C)(C)C1NC1C[NH] + [H] (hydrogen atom), 415

c1cc2cnnnc2o1

C-H: [c]1cc2cnnnc2o1 + [H] (hydrogen atom), 503
C-H: [c]1coc2nnncc12 + [H] (hydrogen atom), 504
C-H: [c]1nnnc2occc12 + [H] (hydrogen atom), 451